Reaction enthalpies from bond strengths (calculated, gas phase, 298.15 K, bond dissociation enthalpies in kJ/mol, machine-learned potential, ±2 kJ/mol)

Nc1ccc(CCCBr)cc1 + hydrogen bromide, Br → NBr + BrCCCc1ccccc1: ΔH 109.8 kJ/mol
  broken: N-C in Nc1ccc(CCCBr)cc1 435.4, Br-H in hydrogen bromide, Br 364.7
  formed: N-Br in NBr 217.8, C-H in BrCCCc1ccccc1 472.5

Nc1ccc(CCCC=O)cc1 + bromine, BrBr → Nc1ccc(CCBr)cc1 + O=CCBr: ΔH -15.0 kJ/mol
  broken: C-C in Nc1ccc(CCCC=O)cc1 350.8, Br-Br in bromine, BrBr 192.5
  formed: C-Br in Nc1ccc(CCBr)cc1 301.9, C-Br in O=CCBr 256.4